## Conformers (computed, gas phase, atoms numbered as in the SMILES, hydrogens last, from a machine-learned potential, ±0.004 eV)

### COCCO[SiH2]C(N)=O

conformer,shape,energy above the lowest (eV)
1,C1-O2-C3-C4 -175°; O2-C3-C4-O5 70°; C3-C4-O5-Si6 -135°; C4-O5-Si6-C7 70°; O5-Si6-C7-N8 0°; hydrogen bond N8-H···O2 1.98 Å,0.000
2,C1-O2-C3-C4 166°; O2-C3-C4-O5 -63°; C3-C4-O5-Si6 53°; C4-O5-Si6-C7 164°; O5-Si6-C7-N8 -3°,0.040
3,C1-O2-C3-C4 -76°; O2-C3-C4-O5 -64°; C3-C4-O5-Si6 111°; C4-O5-Si6-C7 -97°; O5-Si6-C7-N8 12°; hydrogen bond N8-H···O2 2.00 Å,0.049
4,C1-O2-C3-C4 -179°; O2-C3-C4-O5 -178°; C3-C4-O5-Si6 -175°; C4-O5-Si6-C7 -178°; O5-Si6-C7-N8 1°,0.167

### COCCO[SiH2]C1CC1

conformer,shape,energy above the lowest (eV)
1,C1-O2-C3-C4 -168°; O2-C3-C4-O5 67°; C3-C4-O5-Si6 -67°; C4-O5-Si6-C7 -39°; O5-Si6-C7-C8 -75°,0.000
2,C1-O2-C3-C4 168°; O2-C3-C4-O5 -67°; C3-C4-O5-Si6 71°; C4-O5-Si6-C7 156°; O5-Si6-C7-C8 158°,0.015
3,C1-O2-C3-C4 168°; O2-C3-C4-O5 -67°; C3-C4-O5-Si6 68°; C4-O5-Si6-C7 153°; O5-Si6-C7-C8 -81°,0.032
4,C1-O2-C3-C4 173°; O2-C3-C4-O5 -70°; C3-C4-O5-Si6 85°; C4-O5-Si6-C7 -100°; O5-Si6-C7-C8 167°,0.034
5,C1-O2-C3-C4 -179°; O2-C3-C4-O5 179°; C3-C4-O5-Si6 100°; C4-O5-Si6-C7 -63°; O5-Si6-C7-C8 151°,0.065

### COCCO[SiH2]O

conformer,shape,energy above the lowest (eV)
1,C1-O2-C3-C4 -180°; O2-C3-C4-O5 71°; C3-C4-O5-Si6 -90°; C4-O5-Si6-O7 75°; O5-Si6-O7-H17 -40°; hydrogen bond O7-H···O2 1.97 Å,0.000
2,C1-O2-C3-C4 -80°; O2-C3-C4-O5 -65°; C3-C4-O5-Si6 71°; C4-O5-Si6-O7 -85°; O5-Si6-O7-H17 58°; hydrogen bond O7-H···O2 2.09 Å,0.019
3,C1-O2-C3-C4 164°; O2-C3-C4-O5 -65°; C3-C4-O5-Si6 65°; C4-O5-Si6-O7 158°; O5-Si6-O7-H17 -54°,0.096
4,C1-O2-C3-C4 -59°; O2-C3-C4-O5 -48°; C3-C4-O5-Si6 -44°; C4-O5-Si6-O7 77°; O5-Si6-O7-H17 -24°; hydrogen bond O7-H···O2 1.95 Å,0.110
5,C1-O2-C3-C4 178°; O2-C3-C4-O5 179°; C3-C4-O5-Si6 178°; C4-O5-Si6-O7 -64°; O5-Si6-O7-H17 -68°,0.165